# Electron affinities of radicals, computed (gas phase, 298.15 K, ±2 kJ/mol)

radical: anion | electron affinity (kJ/mol)
CSCN[CH]S(C)(=O)=O: CSCN[CH-]S(C)(=O)=O | 160.7
[CH2]C(=O)OCNCSC: [CH2-]C(=O)OCNCSC | 195.8
[CH2]S(=O)(=O)CNCSC: [CH2-]S(=O)(=O)CNCSC | 242.4